Bonds broken and formed (calculated, isolated molecules, 298.15 K, bond dissociation enthalpies in kJ/mol, from a machine-learned potential, ±2 kJ/mol)

CC(=O)NCC=N + O (water) → CC(=O)NCC(=N)O + [H][H] (hydrogen)
Broken: C-H in CC(=O)NCC=N 410.2, O-H in O (water) 496.4
Formed: C-O in CC(=O)NCC(=N)O 458.7, H-H in [H][H] (hydrogen) 435.4
ΔH = 906.6 - 894.1 = 12.5 kJ/mol

CC(=O)OCC(=N)O + Cl (hydrogen chloride) → N=C(O)CCl + CC(=O)O (acetic acid)
Broken: C-O in CC(=O)OCC(=N)O 338.3, Cl-H in Cl (hydrogen chloride) 431.1
Formed: C-Cl in N=C(O)CCl 319.1, O-H in CC(=O)O (acetic acid) 457.3
ΔH = 769.4 - 776.4 = -7.0 kJ/mol

CC(C)CC(=N)C#N + S (hydrogen sulfide) → CC(C)CS + N#CC=N
Broken: C-C in CC(C)CC(=N)C#N 379.5, S-H in S (hydrogen sulfide) 380.5
Formed: C-S in CC(C)CS 313.9, C-H in N#CC=N 400.1
ΔH = 760.0 - 714.0 = 46.0 kJ/mol

CC(C)CC=N + OO (hydrogen peroxide) → CC(O)CC=N + CO (methanol)
Broken: C-C in CC(C)CC=N 370.1, O-O in OO (hydrogen peroxide) 209.5
Formed: C-O in CC(O)CC=N 413.5, C-O in CO (methanol) 384.1
ΔH = 579.6 - 797.6 = -218.0 kJ/mol